Conformers of Cc1ncc(CS[C@@H]2CC[C@@H]3CSC[C@H]32)c(CN)c1O, calculated (isolated molecules, atoms numbered as in the SMILES, hydrogens last, machine-learned potential, ±0.1 kcal/mol):

{"conformer": "1", "shape": "C4-C5-C6-S7 111°; C5-C6-S7-C8 -57°; C6-S7-C8-C9 -70°; C5-C16-C17-N18 129°; C16-C17-N18-H40 175°; hydrogen bond O20-H···N18 1.87 Å", "energy_above_the_lowest_kcal_per_mol": 0.00}
{"conformer": "2", "shape": "C4-C5-C6-S7 -110°; C5-C6-S7-C8 55°; C6-S7-C8-C9 51°; C5-C16-C17-N18 141°; C16-C17-N18-H40 173°; hydrogen bond O20-H···N18 1.80 Å", "energy_above_the_lowest_kcal_per_mol": 0.72}
{"conformer": "3", "shape": "C4-C5-C6-S7 -113°; C5-C6-S7-C8 60°; C6-S7-C8-C9 -163°; C5-C16-C17-N18 140°; C16-C17-N18-H40 173°; hydrogen bond O20-H···N18 1.80 Å", "energy_above_the_lowest_kcal_per_mol": 1.04}
{"conformer": "4", "shape": "C4-C5-C6-S7 113°; C5-C6-S7-C8 -62°; C6-S7-C8-C9 75°; C5-C16-C17-N18 -141°; C16-C17-N18-H40 69°; hydrogen bond O20-H···N18 1.80 Å", "energy_above_the_lowest_kcal_per_mol": 1.33}
{"conformer": "5", "shape": "C4-C5-C6-S7 104°; C5-C6-S7-C8 -173°; C6-S7-C8-C9 67°; C5-C16-C17-N18 -137°; C16-C17-N18-H40 68°; hydrogen bond O20-H···N18 1.82 Å", "energy_above_the_lowest_kcal_per_mol": 3.20}